**Calculated bond dissociation enthalpies (gas phase, 298.15 K, some bonds left out, from a machine-learned potential, ±0.5 kcal/mol)**

COC(CC1CCC1)(OC)N(C)C

bond,radicals formed,bond dissociation enthalpy (kcal/mol)
C-H,COC(CC1[CH]CC1)(OC)N(C)C + [H],100.4
C-H,COC(CC1C[CH]C1)(OC)N(C)C + [H],100.1
C-H,[CH2]OC(CC1CCC1)(OC)N(C)C + [H],96.4
C-H,COC([CH]C1CCC1)(OC)N(C)C + [H],95.8
C-H,COC(C[C]1CCC1)(OC)N(C)C + [H],95.7
C-H,[CH2]N(C)C(CC1CCC1)(OC)OC + [H],90.9
C-C,[CH2]C(OC)(OC)N(C)C + [CH]1CCC1,88.8
C-O,C[O] + CO[C](CC1CCC1)N(C)C,87.5
C-C,CO[C](OC)N(C)C + [CH2]C1CCC1,82.1
C-N,CO[C](CC1CCC1)OC + C[N]C,79.0
C-O,[CH3] + COC([O])(CC1CCC1)N(C)C,78.8
C-N,C[N]C(CC1CCC1)(OC)OC + [CH3],78.1

COC(CC1CCC1)(OC)[Si](C)(C)C

bond,radicals formed,bond dissociation enthalpy (kcal/mol)
C-H,COC(CC1[CH]CC1)(OC)[Si](C)(C)C + [H],100.6
C-H,[CH2][Si](C)(C)C(CC1CCC1)(OC)OC + [H],100.4
C-H,COC(CC1C[CH]C1)(OC)[Si](C)(C)C + [H],100.2
C-H,COC(C[C]1CCC1)(OC)[Si](C)(C)C + [H],96.5
C-H,[CH2]OC(CC1CCC1)(OC)[Si](C)(C)C + [H],96.0
C-H,COC([CH]C1CCC1)(OC)[Si](C)(C)C + [H],95.7
C-Si,COC(CC1CCC1)(OC)[Si](C)C + [CH3],92.0
C-C,[CH2]C(OC)(OC)[Si](C)(C)C + [CH]1CCC1,88.4
C-O,C[O] + CO[C](CC1CCC1)[Si](C)(C)C,80.1
C-C,CO[C](OC)[Si](C)(C)C + [CH2]C1CCC1,79.9
C-Si,CO[C](CC1CCC1)OC + C[Si](C)C,79.3
C-O,[CH3] + COC([O])(CC1CCC1)[Si](C)(C)C,64.9

COC(CC1CO1)(OC)P(C)C

bond,radicals formed,bond dissociation enthalpy (kcal/mol)
C-H,COC(CC1[CH]O1)(OC)P(C)C + [H],103.8
C-H,COC(C[C]1CO1)(OC)P(C)C + [H],103.5
C-H,[CH2]P(C)C(CC1CO1)(OC)OC + [H],97.1
C-H,[CH2]OC(CC1CO1)(OC)P(C)C + [H],96.1
C-H,COC([CH]C1CO1)(OC)P(C)C + [H],94.2
C-C,[CH2]C(OC)(OC)P(C)C + [CH]1CO1,94.0
C-O,C[O] + CO[C](CC1CO1)P(C)C,82.2
C-C,CO[C](OC)P(C)C + [CH2]C1CO1,79.3
C-P,COC(CC1CO1)(OC)[P]C + [CH3],73.3
C-P,CO[C](CC1CO1)OC + C[P]C,63.9

COC(CC1CO1)(OC)c1ccncc1

bond,radicals formed,bond dissociation enthalpy (kcal/mol)
C-H,COC(CC1CO1)(OC)c1[c]cncc1 + [H],113.5
C-H,COC(CC1CO1)(OC)c1c[c]ncc1 + [H],107.3
C-H,COC(CC1[CH]O1)(OC)c1ccncc1 + [H],103.7
C-H,COC(C[C]1CO1)(OC)c1ccncc1 + [H],102.9
C-C,CO[C](CC1CO1)OC + [c]1ccncc1,100.1
C-H,COC([CH]C1CO1)(OC)c1ccncc1 + [H],98.3
C-H,[CH2]OC(CC1CO1)(OC)c1ccncc1 + [H],98.0
C-C,[CH2]C(OC)(OC)c1ccncc1 + [CH]1CO1,97.7
C-O,[CH3] + COC([O])(CC1CO1)c1ccncc1,84.7
C-O,C[O] + CO[C](CC1CO1)c1ccncc1,79.5
C-C,CO[C](OC)c1ccncc1 + [CH2]C1CO1,77.2

COC(CC=O)(OC)C1CO1

bond,radicals formed,bond dissociation enthalpy (kcal/mol)
C-H,COC(CC=O)(OC)C1[CH]O1 + [H],104.4
C-H,COC(CC=O)(OC)[C]1CO1 + [H],104.1
C-H,[CH2]OC(CC=O)(OC)C1CO1 + [H],96.9
C-H,COC([CH]C=O)(OC)C1CO1 + [H],93.9
C-C,CO[C](CC=O)OC + [CH]1CO1,91.3
C-H,COC(C[C]=O)(OC)C1CO1 + [H],90.3
C-O,C[O] + CO[C](CC=O)C1CO1,86.2
C-C,[CH2]C(OC)(OC)C1CO1 + [CH]=O,84.0
C-O,[CH3] + COC([O])(CC=O)C1CO1,83.5
C-C,CO[C](OC)C1CO1 + [CH2]C=O,78.9

COC(CC=O)(OC)S(C)=O

bond,radicals formed,bond dissociation enthalpy (kcal/mol)
C-H,[CH2]S(=O)C(CC=O)(OC)OC + [H],99.7
C-H,[CH2]OC(CC=O)(OC)S(C)=O + [H],97.9
C-H,COC([CH]C=O)(OC)S(C)=O + [H],93.8
C-H,COC(C[C]=O)(OC)S(C)=O + [H],90.8
C-O,C[O] + CO[C](CC=O)S(C)=O,86.3
C-C,[CH2]C(OC)(OC)S(C)=O + [CH]=O,82.1
C-C,CO[C](OC)S(C)=O + [CH2]C=O,78.4
C-S,COC(CC=O)(OC)[S]=O + [CH3],54.7
C-S,CO[C](CC=O)OC + C[S]=O,47.3

COC(CC=O)OC

bond,radicals formed,bond dissociation enthalpy (kcal/mol)
C-H,[CH2]OC(CC=O)OC + [H],96.3
C-H,CO[C](CC=O)OC + [H],95.0
C-H,COC([CH]C=O)OC + [H],93.7
C-H,COC(C[C]=O)OC + [H],89.4
C-O,C[O] + CO[CH]CC=O,87.8
C-C,[CH2]C(OC)OC + [CH]=O,83.8
C-O,[CH3] + COC([O])CC=O,82.5
C-C,CO[CH]OC + [CH2]C=O,81.1

COC(CCC#N)(OC)B(O)O

bond,radicals formed,bond dissociation enthalpy (kcal/mol)
B-O,COC([B]O)(CCC#N)OC + [OH],151.7
C-C,[CH2]CC(OC)(OC)B(O)O + [C]#N,120.2
O-H,COC(CCC#N)(OC)B([O])O + [H],111.2
C-H,COC([CH]CC#N)(OC)B(O)O + [H],98.7
C-H,[CH2]OC(CCC#N)(OC)B(O)O + [H],97.0
C-B,CO[C](CCC#N)OC + O[B]O,96.3
C-H,COC(C[CH]C#N)(OC)B(O)O + [H],92.4
C-C,[CH2]C(OC)(OC)B(O)O + [CH2]C#N,83.3
C-O,C[O] + CO[C](CCC#N)B(O)O,78.9
C-C,CO[C](OC)B(O)O + [CH2]CC#N,77.8
C-O,[CH3] + COC([O])(CCC#N)B(O)O,77.7